## Calculated vibrations (isolated molecules, harmonic)

### OCCc1ccc2c(c1)C[C@@H]1CCCCC[C@@H]21, C16H22O

Frequencies (harmonic, cm-1): 35, 41, 74, 96, 114, 158, 177, 188, 227, 255, 281, 317, 339, 357, 380, 392, 419, 439, 474, 488, 508, 518, 575, 629, 654, 704, 754, 758, 794, 826, 837, 857, 869, 878, 910, 914, 921, 942, 966, 972, 981, 1027, 1040, 1049, 1055, 1073, 1093, 1097, 1123, 1140, 1155, 1160, 1166, 1200, 1203, 1217, 1224, 1236, 1244, 1259, 1265, 1284, 1300, 1312, 1323, 1338, 1339, 1342, 1362, 1376, 1381, 1386, 1387, 1394, 1401, 1403, 1426, 1463, 1484, 1485, 1488, 1492, 1497, 1500, 1510, 1515, 1531, 1625, 1660, 2986, 3003, 3009, 3009, 3015, 3018, 3021, 3022, 3029, 3042, 3052, 3059, 3066, 3072, 3078, 3085, 3095, 3105, 3163, 3164, 3183, 3803
Zero-point energy: 9.493 eV
Entropy at 298.15 K (vibrations below 60 cm^-1 counted as 60): 514.0 J/(mol K)
Rotational constants (GHz): 1.201, 0.222, 0.207

### OCCc1ccc2c(ccc3ccccc32)c1, C16H14O

Frequencies (harmonic, cm-1): 35, 47, 98, 99, 147, 193, 227, 239, 306, 330, 351, 400, 402, 437, 462, 478, 501, 540, 541, 559, 583, 648, 685, 729, 734, 757, 776, 793, 825, 837, 870, 880, 882, 909, 920, 966, 977, 983, 988, 998, 1017, 1058, 1059, 1093, 1119, 1162, 1173, 1183, 1191, 1197, 1220, 1231, 1255, 1274, 1305, 1331, 1360, 1375, 1385, 1391, 1422, 1428, 1458, 1474, 1484, 1502, 1517, 1532, 1571, 1620, 1646, 1665, 1674, 3010, 3044, 3099, 3107, 3164, 3171, 3172, 3176, 3187, 3191, 3199, 3207, 3217, 3809
Zero-point energy: 6.959 eV
Entropy at 298.15 K (vibrations below 60 cm^-1 counted as 60): 479.9 J/(mol K)
Rotational constants (GHz): 1.278, 0.252, 0.224

### OCCc1ccc2cc[nH]c2n1, C9H10N2O

Frequencies (harmonic, cm-1): 21, 116, 141, 216, 226, 278, 344, 420, 430, 457, 484, 532, 603, 616, 625, 666, 731, 743, 796, 811, 833, 874, 887, 910, 932, 977, 1006, 1075, 1086, 1103, 1108, 1143, 1195, 1224, 1228, 1266, 1319, 1326, 1346, 1391, 1401, 1435, 1457, 1468, 1478, 1515, 1538, 1546, 1624, 1655, 3002, 3032, 3081, 3095, 3186, 3202, 3256, 3274, 3685, 3722
Zero-point energy: 4.906 eV
Entropy at 298.15 K (vibrations below 60 cm^-1 counted as 60): 405.0 J/(mol K)
Rotational constants (GHz): 2.009, 0.654, 0.502

### OCCc1ccc2ccc(O)cc2c1, C12H12O2

Frequencies (harmonic, cm-1): 38, 66, 119, 134, 180, 241, 298, 307, 354, 360, 369, 416, 425, 457, 474, 477, 510, 620, 641, 664, 697, 773, 780, 788, 807, 840, 854, 878, 910, 937, 970, 975, 982, 994, 1060, 1093, 1143, 1159, 1185, 1187, 1204, 1218, 1229, 1249, 1290, 1311, 1359, 1383, 1390, 1411, 1424, 1427, 1477, 1486, 1510, 1518, 1565, 1630, 1656, 1683, 3010, 3042, 3098, 3107, 3160, 3163, 3168, 3181, 3186, 3211, 3805, 3838
Zero-point energy: 5.799 eV
Entropy at 298.15 K (vibrations below 60 cm^-1 counted as 60): 448.9 J/(mol K)
Rotational constants (GHz): 1.530, 0.381, 0.327

### OCCc1ccc2cncnc2c1, C10H10N2O

Frequencies (harmonic, cm-1): 40, 66, 125, 179, 182, 267, 313, 339, 395, 398, 445, 469, 498, 550, 581, 635, 689, 715, 798, 808, 823, 876, 900, 921, 947, 957, 985, 986, 1009, 1059, 1093, 1100, 1159, 1177, 1194, 1219, 1238, 1272, 1294, 1342, 1361, 1386, 1401, 1413, 1423, 1440, 1481, 1488, 1516, 1528, 1606, 1628, 1673, 3010, 3047, 3105, 3111, 3150, 3173, 3189, 3192, 3193, 3812
Zero-point energy: 5.044 eV
Entropy at 298.15 K (vibrations below 60 cm^-1 counted as 60): 424.4 J/(mol K)
Rotational constants (GHz): 1.919, 0.485, 0.422

### OCCc1ccc2cnsc2c1, C9H9NOS

Frequencies (harmonic, cm-1): 36, 73, 131, 185, 200, 267, 322, 341, 393, 426, 433, 490, 532, 547, 635, 683, 704, 750, 758, 822, 829, 877, 896, 902, 911, 960, 980, 1060, 1077, 1093, 1154, 1197, 1221, 1232, 1238, 1277, 1331, 1363, 1366, 1390, 1419, 1423, 1486, 1493, 1512, 1517, 1600, 1650, 3014, 3046, 3100, 3110, 3178, 3182, 3194, 3198, 3820
Zero-point energy: 4.465 eV
Entropy at 298.15 K (vibrations below 60 cm^-1 counted as 60): 419.9 J/(mol K)
Rotational constants (GHz): 1.975, 0.474, 0.420